Electron affinities of radicals, calculated (gas phase, 298.15 K, ±0.7 kcal/mol)

radical,anion,electron affinity (kcal/mol)
c1cnc(Oc2nsc3c2CC[N]CNC3)nn1,c1cnc(Oc2nsc3c2CC[N-]CNC3)nn1,37.2
c1cnc(Oc2nsc3c2CCNC[N]C3)nn1,c1cnc(Oc2nsc3c2CCNC[N-]C3)nn1,41.5
C1=Cc2cccnc2[N]1,c1cnc2[n-]ccc2c1,62.3